Computed conformers of CC(=O)O[C@@H]1CCC[C@@H](C(C)(C)C)C1 (gas phase, atoms numbered as in the SMILES, hydrogens last, machine-learned potential, ±0.4 kJ/mol)

conformer  shape                                                                                          relative energy (kJ/mol)
1          C1-C2-O4-C5 -180°; C2-O4-C5-C6 -158°; C8-C9-C10-C11 62°; O4 on C5 axial; C10 on C9 equatorial  0.0
2          C1-C2-O4-C5 179°; C2-O4-C5-C6 -81°; C8-C9-C10-C11 -177°; O4 on C5 axial; C10 on C9 equatorial  0.6
3          C1-C2-O4-C5 -177°; C2-O4-C5-C6 -157°; C8-C9-C10-C11 80°; O4 on C5 equatorial; C10 on C9 axial  15.6
4          C1-C2-O4-C5 180°; C2-O4-C5-C6 -159°; C8-C9-C10-C11 71°                                         19.3
5          C1-C2-O4-C5 179°; C2-O4-C5-C6 -77°; C8-C9-C10-C11 71°                                          20.2